Distorted molecules, computed positions (Å) and forces (meV/Å, ±9). Atoms in the order of the SMILES, hydrogens last

## COC=C=CCC1CC1

Energy above the relaxed shape: 2371 meV

atom x y z Fx Fy Fz
C1 -0.706 2.502 -2.061 -35 15 -9
O2 -0.327 1.787 -3.222 0 -10 -15
C3 -0.134 0.453 -3.019 5 2 -12
C4 -0.281 -0.188 -1.882 -1 -20 45
C5 -0.395 -0.855 -0.759 -42 37 45
C6 0.717 -1.032 0.239 1008 445 -567
C7 0.376 -0.406 1.567 2220 1027 -3419
C8 -0.231 -1.343 2.373 -8340 5205 6748
C9 1.014 -0.933 2.818 4227 -662 303
H10 -0.829 3.537 -2.365 7 -11 8
H11 -1.645 2.116 -1.659 8 2 -3
H12 0.064 2.425 -1.292 16 1 14
H13 0.161 -0.048 -3.929 0 -3 7
H14 -1.355 -1.289 -0.494 -22 -8 -4
H15 0.893 -2.101 0.395 28 38 -1
H16 1.637 -0.606 -0.162 6 -57 -200
H17 0.197 0.661 1.534 -544 -218 161
H18 -0.738 -2.186 2.276 -1126 -3936 -1140
H19 -1.168 -0.652 3.157 2222 -2060 -2045
H20 1.692 -1.768 2.712 903 433 -149
H21 1.275 -0.232 3.595 -541 -223 233

## Cc1ccc(C(=O)/C=C\[C@H](O)[C@@H]2CO2)cc1

Energy above the relaxed shape: 5837 meV

atom x y z Fx Fy Fz
C1 -3.745 3.422 2.533 4650 -1601 105
C2 -2.589 2.548 1.555 -2286 352 5647
C3 -3.020 1.884 0.453 -1849 2261 1207
C4 -2.002 1.151 -0.076 -5704 -4302 -6928
C5 -0.859 0.821 0.422 6309 1759 3272
C6 0.152 0.070 -0.362 -8002 -5335 -1571
O7 -0.535 -0.839 -1.068 3998 2531 1101
C8 1.480 -0.038 -0.008 1586 4105 449
C9 2.325 -0.982 -0.272 3918 -2393 -1483
C10 1.980 -2.353 -0.963 6127 828 4796
O11 3.015 -3.308 -0.300 -4687 1275 1744
C12 2.217 -2.376 -2.366 -3054 2262 -1955
C13 2.226 -3.601 -3.080 3218 -140 3206
O14 3.500 -2.542 -2.882 -1507 -1328 86
C15 -0.463 1.416 1.702 847 -1589 -3374
C16 -1.373 2.162 2.257 -3392 4981 2213
H17 -3.908 3.060 3.614 320 274 -2052
H18 -4.555 3.488 1.922 -2719 -131 -1173
H19 -3.297 4.399 2.511 76 594 569
H20 -4.127 2.086 0.191 2260 -849 -459
H21 -2.350 0.400 -1.028 1286 2432 2224
H22 1.891 0.945 0.330 -208 -1034 224
H23 3.443 -0.775 -0.030 -2098 -709 -404
H24 1.073 -2.500 -0.526 -2813 -1528 147
H25 3.683 -3.405 -0.905 2564 -126 -2460
H26 1.506 -1.608 -2.768 1109 -166 -367
H27 2.423 -4.498 -2.508 -26 -66 -264
H28 2.072 -3.624 -4.062 -1001 -216 -3638
H29 0.524 1.501 2.053 1107 -888 488
H30 -1.199 2.784 3.205 -31 -1255 -1350

## COCC(O)(O)CN

Energy above the relaxed shape: 325 meV

atom x y z Fx Fy Fz
C1 -0.347 -2.426 -1.363 413 761 872
O2 0.789 -1.615 -0.905 -109 -3400 -5348
C3 0.666 -0.989 0.227 -616 1742 3387
C4 0.084 0.402 0.029 -13 330 435
O5 0.775 1.057 -1.008 -23 -33 -19
O6 -1.279 0.266 -0.275 -24 -40 -49
C7 0.247 1.282 1.258 -28 15 -43
N8 -0.495 2.516 1.020 -6 32 6
H9 -1.214 -1.788 -1.523 46 -21 -6
H10 -0.094 -2.953 -2.279 385 242 91
H11 -0.579 -3.157 -0.584 10 31 -26
H12 0.042 -1.556 0.923 -75 145 384
H13 1.670 -0.888 0.638 39 170 310
H14 0.855 0.413 -1.721 16 8 8
H15 -1.650 1.147 -0.126 -11 13 0
H16 -0.195 0.770 2.113 -1 -1 -10
H17 1.313 1.430 1.449 -2 8 -3
H18 0.003 3.093 0.355 -3 -11 14
H19 -0.605 3.047 1.870 3 11 -2

## FC(F)(F)O[C@H]1CC[C@@H]1S

Energy above the relaxed shape: 3045 meV

atom x y z Fx Fy Fz
F1 0.681 -0.657 -2.464 -1398 1709 208
C2 0.223 -1.523 -1.598 5661 -5859 -4160
F3 -0.907 -2.048 -1.934 -745 772 182
F4 1.283 -2.647 -2.012 -2462 1513 1143
O5 0.523 -1.379 -0.364 -150 384 656
C6 -0.257 -0.391 0.179 -4218 1727 1870
C7 0.050 -0.140 1.639 -3401 -1947 2882
C8 -0.116 1.358 1.425 -3928 1761 2325
C9 0.103 1.156 -0.024 1265 -1995 -1078
S10 -0.798 2.148 -1.129 -949 1190 41
H11 -1.515 -0.628 0.025 3623 782 246
H12 -0.686 -0.801 2.473 2103 2181 -2348
H13 1.037 -0.336 1.923 1563 -650 75
H14 0.493 2.088 2.031 -633 -853 -850
H15 -1.341 1.660 1.565 3351 -667 -200
H16 1.173 1.126 -0.249 13 290 -85
H17 -0.404 1.534 -2.208 304 -339 -908